**Calculated bonds broken and formed (gas phase, 298.15 K, bond dissociation enthalpies in kJ/mol, machine-learned potential, ±1.9 kJ/mol)**

C=NC(C)=O + hydrogen sulfide, S -> C=NC(=O)CS + hydrogen, [H][H]; broken C-H in C=NC(C)=O 405, S-H in hydrogen sulfide, S 380; formed C-S in C=NC(=O)CS 285, H-H in hydrogen, [H][H] 435; ΔH 785 - 720 = 65 kJ/mol

NC(=O)c1nc(F)co1 + hydrogen chloride, Cl -> Fc1coc(Cl)n1 + formamide, NC=O; broken C-C in NC(=O)c1nc(F)co1 451, Cl-H in hydrogen chloride, Cl 431; formed C-Cl in Fc1coc(Cl)n1 417, C-H in formamide, NC=O 393; ΔH 882 - 810 = 72 kJ/mol